## Bond lengths and angles (computed, gas phase, atoms numbered as in the SMILES, hydrogens last)

### O=C(O)C[N@@]1C[C@H]1C1CCC1

bond	length (Å)
O1=C2	1.199
C2-O3	1.339
C2-C4	1.521
C4-N5	1.454
N5-C6	1.460
C6-C7	1.484
C7-C8	1.496
C8-C9	1.549
C9-C10	1.544
C10-C11	1.544
C7-N5	1.476
C11-C8	1.547
O3-H12	0.975
C4-H13	1.090
C4-H14	1.091
C6-H15	1.080
C6-H16	1.084
C7-H17	1.085
C8-H18	1.090
C9-H19	1.091
C9-H20	1.088
C10-H21	1.089
C10-H22	1.087
C11-H23	1.091
C11-H24	1.087

angle	value (degrees)
O1-C2-O3	122.7
O1-C2-C4	123.2
O3-C2-C4	114.1
C2-C4-N5	110.0
C4-N5-C6	117.3
C4-N5-C7	118.0
C6-N5-C7	60.7
N5-C6-C7	60.2
C6-C7-C8	122.1
C6-C7-N5	59.1
C8-C7-N5	122.0
C7-C8-C9	118.4
C7-C8-C11	117.3
C9-C8-C11	88.0

### COc1cnc(SCc2nnno2)c(C(=O)O)c1

bond	length (Å)
C1-O2	1.418
O2-C3	1.352
C3:C4	1.397
C4:N5	1.325
N5:C6	1.336
C6-S7	1.763
S7-C8	1.803
C8-C9	1.486
C9:N10	1.298
N10:N11	1.376
N11:N12	1.248
N12:O13	1.426
C6:C14	1.402
C14-C15	1.474
C15=O16	1.206
C15-O17	1.349
C14:C18	1.398
C18:C3	1.385
O13:C9	1.321
C1-H19	1.091
C1-H20	1.091
C1-H21	1.084
C4-H22	1.082
C8-H23	1.091
C8-H24	1.086
O17-H25	0.965
C18-H26	1.078

angle	value (degrees)
C1-O2-C3	116.5
O2-C3-C4	116.4
O2-C3-C18	125.7
C4-C3-C18	117.9
C3-C4-N5	123.3
C4-N5-C6	119.4
N5-C6-S7	116.6
N5-C6-C14	121.3
S7-C6-C14	122.1
C6-S7-C8	98.9
S7-C8-C9	115.9
C8-C9-N10	125.9
C8-C9-O13	120.9
N10-C9-O13	113.1